Calculated conformers (isolated molecules, atoms numbered as in the SMILES, hydrogens last, ±0.1 kcal/mol)

**CC#CCN(C=O)Cc1ccncc1**

conformer	shape	relative energy (kcal/mol)
1	C3-C4-N5-C6 -123°; C4-N5-C6-O7 -174°; C4-N5-C8-C9 72°; N5-C8-C9-C10 68°	0.00
2	C3-C4-N5-C6 -124°; C4-N5-C6-O7 -174°; C4-N5-C8-C9 72°; N5-C8-C9-C10 -110°	0.00
3	C3-C4-N5-C6 -123°; C4-N5-C6-O7 -174°; C4-N5-C8-C9 72°; N5-C8-C9-C10 67°	0.00
4	C3-C4-N5-C6 -109°; C4-N5-C6-O7 176°; C4-N5-C8-C9 -79°; N5-C8-C9-C10 125°	0.35
5	C3-C4-N5-C6 -124°; C4-N5-C6-O7 0°; C4-N5-C8-C9 62°; N5-C8-C9-C10 69°	0.58

**CC[C@@H]1[C@@H](C(=O)N[Si](C)(C)COC)CCS[C@@H]1/C=C/CN**

conformer	shape	relative energy (kcal/mol)
1	C1-C2-C3-C4 40°; C3-C4-C5-O6 40°; C4-C5-N7-Si8 177°; C5-N7-Si8-C9 62°; N7-Si8-C11-O12 44°; C2 on C3 equatorial; C5 on C4 equatorial; C18 on C17 axial	0.00
2	C1-C2-C3-C4 177°; C3-C4-C5-O6 -119°; C4-C5-N7-Si8 179°; C5-N7-Si8-C9 -63°; N7-Si8-C11-O12 169°; C2 on C3 equatorial; C5 on C4 equatorial; C18 on C17 axial	0.18
3	C1-C2-C3-C4 177°; C3-C4-C5-O6 63°; C4-C5-N7-Si8 178°; C5-N7-Si8-C9 -177°; N7-Si8-C11-O12 179°; C2 on C3 equatorial; C5 on C4 equatorial; C18 on C17 axial	1.74
4	C1-C2-C3-C4 177°; C3-C4-C5-O6 64°; C4-C5-N7-Si8 174°; C5-N7-Si8-C9 -180°; N7-Si8-C11-O12 172°; C2 on C3 equatorial; C5 on C4 equatorial; C18 on C17 axial	1.99
5	C1-C2-C3-C4 179°; C3-C4-C5-O6 53°; C4-C5-N7-Si8 -177°; C5-N7-Si8-C9 60°; N7-Si8-C11-O12 179°; C2 on C3 equatorial; C5 on C4 equatorial; C18 on C17 axial	2.76